## Computed geometry (isolated molecules, Å, at the energy minimum)

30
C12H14O4
C 0.3862 0.1645 1.9292
H -0.5766 3.1070 -1.4418
H -0.5499 1.8655 -0.1705
O -0.6241 1.1401 -2.1084
H 2.1631 0.1638 0.7358
C 1.5847 -1.6591 -1.2043
H -2.0475 2.1492 -1.1024
O 0.2329 -2.4344 -3.0077
C 0.9455 -0.1757 -3.2410
O -1.7571 -0.0045 3.0706
C 0.8588 -1.5192 -2.5261
H -2.1060 1.0705 4.7268
H 2.5032 -1.0723 -1.2187
C 1.1748 -0.2588 0.8578
C 0.6883 0.9800 -2.3084
C -0.9645 2.1386 -1.1378
H -1.0496 1.8862 3.5541
H 1.9568 -0.0647 -3.6306
C -1.3802 -1.2818 1.1538
O 1.5410 1.6534 -1.7875
H -2.3809 -1.6677 1.2850
H 1.8345 -2.7130 -1.0860
C 0.7113 -1.1910 -0.0593
C -1.2922 0.9312 4.0234
C -0.5830 -1.6975 0.1038
H -0.4145 0.5545 4.5513
C -0.8976 -0.3488 2.0757
H -0.9672 -2.4191 -0.6054
H 0.2258 -0.1854 -4.0541
H 0.7841 0.8887 2.6230

Structure: COC(=O)CC(=O)Cc1ccc(OC)cc1

26
C8H16O2
C -0.0289 -1.0659 2.2820
C -0.8999 3.1481 -2.4150
H 2.2264 -1.3845 0.7492
C 0.4599 2.2013 -0.7857
O 1.7218 0.9998 0.7829
H 0.7551 -0.3669 2.5630
H -2.0326 -2.0205 0.6839
C -0.1965 -0.1925 -0.0730
C -1.0454 -2.4356 0.4741
H 1.4885 -2.2926 -0.5785
H -1.0154 -2.7236 -0.5780
C 0.7531 0.9691 0.0562
C 0.0545 -1.4249 0.7990
H -0.9967 -0.6173 2.5156
O -0.6270 1.9949 -1.6504
H -0.0396 3.4232 -3.0320
H 0.2630 3.0296 -0.0936
H -1.7442 2.9179 -3.0575
H 0.0762 -1.9653 2.8905
H -0.9227 -3.3371 1.0755
C 1.4112 -2.0532 0.4840
H 1.5294 -2.9822 1.0436
H -1.2006 0.2046 0.1092
H -1.1545 3.9947 -1.7709
H 1.3717 2.4474 -1.3415
H -0.2069 -0.4683 -1.1327

Structure: COCC(=O)CC(C)(C)C

17
C5H7F3O2
C -1.6714 1.3156 -0.4888
F -2.6959 1.8654 0.1692
H 1.9072 -0.2179 2.6034
C -1.6480 -0.1792 -0.2941
H -1.5657 -0.3679 0.7734
H 1.3473 0.2074 -0.8706
H 2.3649 0.7391 1.1754
C -0.4940 -0.8310 -1.0364
O 0.8074 -0.6034 0.9534
F -0.5521 1.9039 -0.0452
C 0.8935 -0.6973 -0.4442
C 2.0473 -0.2459 1.5277
F -1.8004 1.6439 -1.7779
H 1.4850 -1.5599 -0.7627
H 2.8207 -0.9783 1.2823
H -2.5787 -0.5775 -0.6878
O -0.6672 -1.4171 -2.0771

Structure: COCC(=O)CC(F)(F)F

22
C7H12O3
H 3.1819 0.6633 -0.2497
H 1.5420 1.7684 2.6652
H -0.9839 -2.1875 -1.1791
O 2.3588 0.2346 1.5377
C -3.0877 -0.1859 -1.2527
H -3.8906 0.1415 -0.6000
H -3.3679 -1.0990 -1.7768
C 0.6210 -0.9388 -0.4539
H 2.2335 1.9934 0.4383
O -1.7020 0.0296 0.6700
C 1.0889 0.4949 -0.5486
C -1.8245 -0.3849 -0.4625
C 2.2768 0.9078 0.3099
O 0.5936 1.2848 -1.3225
H -2.8986 0.5789 -2.0074
H 0.3687 0.5705 2.0688
C 1.3830 0.7078 2.4527
H 1.4012 -1.5625 -0.8987
H 1.5035 0.1354 3.3672
H 0.5620 -1.2261 0.5938
H -0.6553 -0.7953 -2.1938
C -0.7042 -1.1308 -1.1578

Structure: COCC(=O)CCC(C)=O

20
C5H10O4S
O 1.9156 -1.0853 2.1854
H -1.5372 -0.5603 2.4613
H -0.2448 -0.2007 3.6533
H -0.6407 -1.8956 3.2493
H 1.6866 0.3689 -3.5238
H -0.0283 0.6919 -3.8604
C -0.7285 0.9006 0.1184
C 0.6709 0.1912 -3.1857
O 0.5711 0.7108 -1.8753
H 1.4369 0.7953 0.2634
C -0.5832 -0.8767 2.8737
H 0.6066 1.4416 1.7196
O 0.1732 -1.8223 0.5731
H -1.4612 1.1451 -1.8616
C -0.7163 0.5314 -1.3471
H 0.4668 -0.8823 -3.1911
H -1.0219 -0.5206 -1.4073
S 0.6256 -0.9158 1.5901
O -1.7485 1.2533 0.6653
C 0.5573 0.7294 0.8995

Structure: COCC(=O)CS(C)(=O)=O

16
C4H7NO4
O 2.4503 -1.2166 -0.0525
H 0.5160 0.1450 -1.6015
H -1.7035 0.8498 -1.6566
O -0.9324 -0.4530 -0.2475
C 1.3891 -0.6801 0.1420
N 0.5116 1.3392 1.3063
H 0.3668 -0.5984 2.0522
H 0.3154 -1.6145 -1.4409
C 1.0885 -0.0241 1.4801
C -1.9580 -0.0836 -1.1485
H -2.1247 -0.8651 -1.8937
O 0.8705 1.9638 0.3176
C 0.2931 -0.6654 -0.8987
H -2.8611 0.0564 -0.5638
H 2.0153 0.0966 2.0335
O -0.2366 1.7500 2.1721

Structure: COCC(=O)C[N+](=O)[O-]